Conformers, computed (isolated molecules, atoms numbered as in the SMILES, hydrogens last, from a machine-learned potential, ±0.1 kcal/mol):

C=C(C(=O)O)c1c(Br)nn(C(C)(C)C)c1N:

conformer	shape	ΔE (kcal/mol)
1	C1-C2-C3-O4 170°; C2-C3-O5-H19 179°; C1-C2-C6-C7 41°; N9-N10-C11-C12 -4°; N10-C15-N16-H29 148°; hydrogen bond N16-H···O4 1.97 Å	0.00
2	C1-C2-C3-O4 172°; C2-C3-O5-H19 179°; C1-C2-C6-C7 43°; N9-N10-C11-C12 113°; N10-C15-N16-H29 -87°; hydrogen bond N16-H···O4 2.02 Å	0.09
3	C1-C2-C3-O4 18°; C2-C3-O5-H19 -179°; C1-C2-C6-C7 -129°; N9-N10-C11-C12 -136°; N10-C15-N16-H29 -179°	2.52
4	C1-C2-C3-O4 -2°; C2-C3-O5-H19 178°; C1-C2-C6-C7 46°; N9-N10-C11-C12 -3°; N10-C15-N16-H29 150°	2.68
5	C1-C2-C3-O4 -157°; C2-C3-O5-H19 -178°; C1-C2-C6-C7 -132°; N9-N10-C11-C12 8°; N10-C15-N16-H29 -173°	2.73

CO[C@H]1C[C@@H]1CC(C)=O:

conformer	shape	ΔE (kcal/mol)
1	C1-O2-C3-C4 -152°; C4-C5-C6-C7 -158°; C5-C6-C7-C8 -179°	0.00
2	C1-O2-C3-C4 82°; C4-C5-C6-C7 -159°; C5-C6-C7-C8 52°	0.92
3	C1-O2-C3-C4 82°; C4-C5-C6-C7 -145°; C5-C6-C7-C8 -44°	0.97
4	C1-O2-C3-C4 -151°; C4-C5-C6-C7 -158°; C5-C6-C7-C8 90°	1.13
5	C1-O2-C3-C4 81°; C4-C5-C6-C7 88°; C5-C6-C7-C8 -177°	1.24

CO[C@H]1C[C@H](N)N[C@H]2CCC[C@@]21C(C)(C)CC(=O)O:

conformer	shape	ΔE (kcal/mol)
1	C1-O2-C3-C4 144°; C4-C5-N6-H27 169°; C11-C12-C13-C14 -166°; C12-C13-C16-C17 -166°; C13-C16-C17-O18 -77°; O2 on C3 equatorial; N6 on C5 axial; C9 on C8 equatorial; C11 on C12 equatorial; C13 on C12 axial	0.00
2	C1-O2-C3-C4 80°; C4-C5-N6-H27 176°; C11-C12-C13-C14 34°; C12-C13-C16-C17 -97°; C13-C16-C17-O18 -94°; O2 on C3 equatorial; N6 on C5 axial; C9 on C8 equatorial; C11 on C12 equatorial; C13 on C12 axial; hydrogen bond O19-H···N7 1.72 Å	0.46
3	C1-O2-C3-C4 71°; C4-C5-N6-H27 170°; C11-C12-C13-C14 -164°; C12-C13-C16-C17 79°; C13-C16-C17-O18 33°; O2 on C3 equatorial; N6 on C5 axial; C9 on C8 equatorial; C11 on C12 equatorial; C13 on C12 axial	0.76
4	C1-O2-C3-C4 71°; C4-C5-N6-H27 178°; C11-C12-C13-C14 -47°; C12-C13-C16-C17 90°; C13-C16-C17-O18 155°; O2 on C3 equatorial; N6 on C5 axial; C9 on C8 equatorial; C11 on C12 equatorial; C13 on C12 axial; hydrogen bond O19-H···N7 1.74 Å	1.82

CO[C@H]1C[C@H](N)N[C@@H]2CCC[C@@]21C(C)(C)CC(=O)O:

conformer	shape	ΔE (kcal/mol)
1	C1-O2-C3-C4 72°; C4-C5-N6-H27 174°; C11-C12-C13-C14 153°; C12-C13-C16-C17 165°; C13-C16-C17-O18 -100°; O2 on C3 axial; N6 on C5 equatorial; C9 on C8 equatorial; C11 on C12 axial; C13 on C12 equatorial	0.00
2	C1-O2-C3-C4 70°; C4-C5-N6-H27 173°; C11-C12-C13-C14 69°; C12-C13-C16-C17 -166°; C13-C16-C17-O18 91°	0.20
3	C1-O2-C3-C4 67°; C4-C5-N6-H27 -58°; C11-C12-C13-C14 -168°; C12-C13-C16-C17 -164°; C13-C16-C17-O18 -76°	1.48
4	C1-O2-C3-C4 59°; C4-C5-N6-H27 -58°; C11-C12-C13-C14 56°; C12-C13-C16-C17 -83°; C13-C16-C17-O18 -33°	1.64
5	C1-O2-C3-C4 76°; C4-C5-N6-H27 -46°; C11-C12-C13-C14 165°; C12-C13-C16-C17 165°; C13-C16-C17-O18 79°	1.96

C=CCNS(=O)(=O)CC(=O)O:

conformer	shape	ΔE (kcal/mol)
1	C1-C2-C3-N4 -123°; C2-C3-N4-S5 77°; C3-N4-S5-O6 170°; N4-S5-C8-C9 -61°; S5-C8-C9-O10 51°	0.00
2	C1-C2-C3-N4 -120°; C2-C3-N4-S5 178°; C3-N4-S5-O6 180°; N4-S5-C8-C9 62°; S5-C8-C9-O10 -59°	1.70
3	C1-C2-C3-N4 -118°; C2-C3-N4-S5 -143°; C3-N4-S5-O6 -149°; N4-S5-C8-C9 -69°; S5-C8-C9-O10 68°	1.79
4	C1-C2-C3-N4 11°; C2-C3-N4-S5 -160°; C3-N4-S5-O6 -156°; N4-S5-C8-C9 58°; S5-C8-C9-O10 -138°; hydrogen bond O11-H···O6 1.87 Å	2.63
5	C1-C2-C3-N4 -7°; C2-C3-N4-S5 163°; C3-N4-S5-O6 7°; N4-S5-C8-C9 65°; S5-C8-C9-O10 -27°	2.81

COC(=O)C/C=N/CN(C)C:

conformer	shape	ΔE (kcal/mol)
1	C1-O2-C3-O4 0°; O2-C3-C5-C6 -173°; C3-C5-C6-N7 126°; C6-N7-C8-N9 124°; N7-C8-N9-C10 64°	0.00
2	C1-O2-C3-O4 0°; O2-C3-C5-C6 177°; C3-C5-C6-N7 -122°; C6-N7-C8-N9 -120°; N7-C8-N9-C10 -62°	0.01
3	C1-O2-C3-O4 0°; O2-C3-C5-C6 -176°; C3-C5-C6-N7 127°; C6-N7-C8-N9 -127°; N7-C8-N9-C10 63°	0.22
4	C1-O2-C3-O4 0°; O2-C3-C5-C6 176°; C3-C5-C6-N7 -127°; C6-N7-C8-N9 126°; N7-C8-N9-C10 65°	1.36
5	C1-O2-C3-O4 0°; O2-C3-C5-C6 173°; C3-C5-C6-N7 -124°; C6-N7-C8-N9 -126°; N7-C8-N9-C10 -171°	1.65